**Bond dissociation enthalpy by substituent, calculated (isolated molecules, 298.15 K, from a machine-learned potential, ±0.5 kcal/mol)**

substituent: molecule | product | bond dissociation enthalpy (kcal/mol)
methoxy: COCNC(=O)c1cccc(C(=O)OC)c1 | CO[CH]NC(=O)c1cccc(C(=O)OC)c1 + [H] | 94.1
formyl: COC(=O)c1cccc(C(=O)NCC=O)c1 | COC(=O)c1cccc(C(=O)N[CH]C=O)c1 + [H] | 79.8
acetyl: COC(=O)c1cccc(C(=O)NCC(C)=O)c1 | COC(=O)c1cccc(C(=O)N[CH]C(C)=O)c1 + [H] | 81.4
cyclopropyl: COC(=O)c1cccc(C(=O)NCC2CC2)c1 | COC(=O)c1cccc(C(=O)N[CH]C2CC2)c1 + [H] | 91.8
hydroxy: COC(=O)c1cccc(C(=O)NCO)c1 | COC(=O)c1cccc(C(=O)N[CH]O)c1 + [H] | 96.4
ethyl: CCCNC(=O)c1cccc(C(=O)OC)c1 | CC[CH]NC(=O)c1cccc(C(=O)OC)c1 + [H] | 92.8
isopropyl: COC(=O)c1cccc(C(=O)NCC(C)C)c1 | COC(=O)c1cccc(C(=O)N[CH]C(C)C)c1 + [H] | 93.9
chloro: COC(=O)c1cccc(C(=O)NCCl)c1 | COC(=O)c1cccc(C(=O)N[CH]Cl)c1 + [H] | 94.3
carbamoyl: COC(=O)c1cccc(C(=O)NCC(N)=O)c1 | COC(=O)c1cccc(C(=O)N[CH]C(N)=O)c1 + [H] | 84.6
cyano: COC(=O)c1cccc(C(=O)NCC#N)c1 | COC(=O)c1cccc(C(=O)N[CH]C#N)c1 + [H] | 84.5
carboxy: COC(=O)c1cccc(C(=O)NCC(=O)O)c1 | COC(=O)c1cccc(C(=O)N[CH]C(=O)O)c1 + [H] | 83.5
trifluoromethyl: COC(=O)c1cccc(C(=O)NCC(F)(F)F)c1 | COC(=O)c1cccc(C(=O)N[CH]C(F)(F)F)c1 + [H] | 94.4

methoxy: COCC(N)O | CO[CH]C(N)O + [H] | 96.8
benzyl: NC(O)CCc1ccccc1 | NC(O)[CH]Cc1ccccc1 + [H] | 100.3
4-pyridyl: NC(O)Cc1ccncc1 | NC(O)[CH]c1ccncc1 + [H] | 91.7
4-chlorophenyl: NC(O)Cc1ccc(Cl)cc1 | NC(O)[CH]c1ccc(Cl)cc1 + [H] | 90.8
acetyl: CC(=O)CC(N)O | CC(=O)[CH]C(N)O + [H] | 94.8
mercapto: NC(O)CS | NC(O)[CH]S + [H] | 95.6
methylthio: CSCC(N)O | CS[CH]C(N)O + [H] | 94.7
nitro: NC(O)C[N+](=O)[O-] | NC(O)[CH][N+](=O)[O-] + [H] | 98.9
cyclopropyl: NC(O)CC1CC1 | NC(O)[CH]C1CC1 + [H] | 97.8
4-methylphenyl: Cc1ccc(CC(N)O)cc1 | Cc1ccc([CH]C(N)O)cc1 + [H] | 91.3
chloro: NC(O)CCl | NC(O)[CH]Cl + [H] | 100.1
2-oxopropyl: CC(=O)CCC(N)O | CC(=O)C[CH]C(N)O + [H] | 99.2

methylthio: CSCCC(C)N[N+](=O)[O-] | [CH2]SC + [CH2]C(C)N[N+](=O)[O-] | 83.1
H: CCC(C)N[N+](=O)[O-] | [CH3] + [CH2]C(C)N[N+](=O)[O-] | 90.4
phenyl: CC(CCc1ccccc1)N[N+](=O)[O-] | [CH2]C(C)N[N+](=O)[O-] + [CH2]c1ccccc1 | 78.9
methoxy: COCCC(C)N[N+](=O)[O-] | [CH2]OC + [CH2]C(C)N[N+](=O)[O-] | 89.6
methoxycarbonyl: COC(=O)CCC(C)N[N+](=O)[O-] | [CH2]C(=O)OC + [CH2]C(C)N[N+](=O)[O-] | 88.1
methyl: CCCC(C)N[N+](=O)[O-] | [CH2]C + [CH2]C(C)N[N+](=O)[O-] | 89.4
dimethylamino: CC(CCN(C)C)N[N+](=O)[O-] | [CH2]C(C)N[N+](=O)[O-] + [CH2]N(C)C | 85.3
mercapto: CC(CCS)N[N+](=O)[O-] | [CH2]C(C)N[N+](=O)[O-] + [CH2]S | 84.2